**Conformers (computed, isolated molecules, atoms numbered as in the SMILES, hydrogens last, from a machine-learned potential, ±0.4 kJ/mol)**

N#Cc1ccc(/C=C/C=C/C(F)F)cc1

conformer: shape, energy above the lowest (kJ/mol)
1: C5-C6-C7-C8 5°; C7-C8-C9-C10 179°; C9-C10-C11-F12 -123°, 0.0
2: C5-C6-C7-C8 -13°; C7-C8-C9-C10 -31°; C9-C10-C11-F12 123°, 12.5

N#Cc1ccc(/C=C\C=C/C(F)F)cc1

1: C5-C6-C7-C8 -41°; C7-C8-C9-C10 171°; C9-C10-C11-F12 -119°, 0.0
2: C5-C6-C7-C8 -139°; C7-C8-C9-C10 56°; C9-C10-C11-F12 126°, 9.0

N#Cc1ccc(/C=C\C=C\C(F)F)cc1

1: C5-C6-C7-C8 40°; C7-C8-C9-C10 -174°; C9-C10-C11-F12 -126°, 0.0
2: C5-C6-C7-C8 -43°; C7-C8-C9-C10 -41°; C9-C10-C11-F12 -116°, 13.5

NNc1ccccc1SCc1cc(N(N)C(=O)O)c[nH]1

1: H21-N1-N2-C3 -84°; N1-N2-C3-C4 28°; C7-C8-S9-C10 111°; C8-S9-C10-C11 -32°; S9-C10-C11-C12 -85°, 0.0
2: H21-N1-N2-C3 -23°; N1-N2-C3-C4 -29°; C7-C8-S9-C10 98°; C8-S9-C10-C11 98°; S9-C10-C11-C12 -89°, 0.7
3: H21-N1-N2-C3 -33°; N1-N2-C3-C4 -28°; C7-C8-S9-C10 -114°; C8-S9-C10-C11 35°; S9-C10-C11-C12 87°, 2.3
4: H21-N1-N2-C3 -34°; N1-N2-C3-C4 -27°; C7-C8-S9-C10 79°; C8-S9-C10-C11 -60°; S9-C10-C11-C12 115°, 5.3
5: H21-N1-N2-C3 -82°; N1-N2-C3-C4 -123°; C7-C8-S9-C10 -103°; C8-S9-C10-C11 52°; S9-C10-C11-C12 -96°, 7.5

O=S(=O)(Nc1ccnc2cc[nH]c12)[C@H]1CC[C@H]2CCNC[C@@H]2CC1

1: O1-S2-N4-C5 52°; S2-N4-C5-C6 141°; O1-S2-C14-C15 -177°; C16 on C17 equatorial; C23 on C22 equatorial; hydrogen bond N12-H···O1 1.91 Å, 0.0
2: O1-S2-N4-C5 -55°; S2-N4-C5-C6 -134°; O1-S2-C14-C15 -70°; C16 on C17 equatorial; C23 on C22 equatorial; hydrogen bond N12-H···O1 1.94 Å, 3.0
3: O1-S2-N4-C5 159°; S2-N4-C5-C6 -126°; O1-S2-C14-C15 -52°; hydrogen bond N12-H···O3 1.98 Å, 16.0
4: O1-S2-N4-C5 -163°; S2-N4-C5-C6 130°; O1-S2-C14-C15 -74°; hydrogen bond N12-H···O3 1.95 Å, 20.7
5: O1-S2-N4-C5 170°; S2-N4-C5-C6 30°; O1-S2-C14-C15 -48°; C16 on C17 equatorial; C23 on C22 equatorial, 21.2

O=S(=O)(Nc1ccnc2cc[nH]c12)[C@H]1CC[C@@H]2CCNC[C@H]2CC1

1: O1-S2-N4-C5 179°; S2-N4-C5-C6 -140°; O1-S2-C14-C15 177°; C16 on C17 equatorial; C23 on C22 equatorial; hydrogen bond N12-H···O3 1.91 Å, 0.0
2: O1-S2-N4-C5 -70°; S2-N4-C5-C6 -128°; O1-S2-C14-C15 173°; C16 on C17 equatorial; C23 on C22 equatorial; hydrogen bond N12-H···O1 1.97 Å, 10.3
3: O1-S2-N4-C5 -70°; S2-N4-C5-C6 -128°; O1-S2-C14-C15 176°; C16 on C17 equatorial; C23 on C22 equatorial; hydrogen bond N12-H···O1 1.96 Å, 11.7
4: O1-S2-N4-C5 -51°; S2-N4-C5-C6 -140°; O1-S2-C14-C15 33°; C16 on C17 equatorial; C23 on C22 equatorial; hydrogen bond N12-H···O1 1.92 Å, 14.7
5: O1-S2-N4-C5 59°; S2-N4-C5-C6 129°; O1-S2-C14-C15 -176°; C16 on C17 equatorial; C23 on C22 equatorial; hydrogen bond N12-H···O1 1.97 Å, 15.3